# Electron affinities of radicals, calculated (isolated molecules, 298.15 K, ±0.5 kcal/mol)

radical	anion	electron affinity (kcal/mol)
[C]#CC1CC(NC(C)=O)OC1=O	[C-]#CC1CC(NC(C)=O)OC1=O	92.1
C#C[C]1CC(NC(C)=O)OC1=O	C#C[C-]1CC(NC(C)=O)OC1=O	56.0
C#CC1CC([N]C(C)=O)OC1=O	C#CC1CC([N-]C(C)=O)OC1=O	82.4
C#CC1CC(NC([CH2])=O)OC1=O	C#CC1CC(NC([CH2-])=O)OC1=O	51.5